# Electron affinities of radicals (computed, gas phase, 298.15 K, ±0.02 eV)

radical	anion	electron affinity (eV)
C[CH]C(=O)Nc1cccc(CO)c1	C[CH-]C(=O)Nc1cccc(CO)c1	1.820
[CH2]C(=O)Nc1ncc(-c2ccccc2)cn1	[CH2-]C(=O)Nc1ncc(-c2ccccc2)cn1	2.037
C#CCC1=CC([O])C1	C#CCC1=CC([O-])C1	2.093
CN(C)c1ccc([O])nc1	CN(C)c1ccc([O-])nc1	2.201
CCC(=O)Nc1cccc(C[O])c1	CCC(=O)Nc1cccc(C[O-])c1	2.330
CC(Br)C[S]	CC(Br)C[S-]	2.498
CCC(=O)[N]c1cccc(CO)c1	CCC(=O)[N-]c1cccc(CO)c1	2.800
CC(=O)[N]c1ncc(-c2ccccc2)cn1	CC(=O)[N-]c1ncc(-c2ccccc2)cn1	3.092
[C]#CCC1=CC(O)C1	[C-]#CCC1=CC(O)C1	3.127